Deprotonation enthalpies of C[N+]([O-])=CCCO, calculated (isolated molecules, 298.15 K, ±0.4 kcal/mol)

ion formed: atom | deprotonation enthalpy (kcal/mol)
C[N+]([O-])=CCC[O-]: O | 368.2